# Calculated reaction enthalpies from bond strengths (gas phase, 298.15 K, bond dissociation enthalpies in kJ/mol, ±1.9 kJ/mol)

CN(C)C[N+](=O)[O-] + methane (C) → CCN(C)C[N+](=O)[O-] + hydrogen ([H][H]); broken C-H in CN(C)C[N+](=O)[O-] 391.5, C-H in methane (C) 438.0; formed C-C in CCN(C)C[N+](=O)[O-] 346.4, H-H in hydrogen ([H][H]) 435.4; ΔH 829.5 - 781.8 = 47.7 kJ/mol